**Conformers, computed (gas phase, atoms numbered as in the SMILES, hydrogens last, machine-learned potential, ±0.4 kJ/mol)**

CC#CC[P@@H]c1ccncc1:

conformer  shape                               energy above the lowest (kJ/mol)
1          C3-C4-P5-C6 -49°; C4-P5-C6-C7 93°   0.00
2          C3-C4-P5-C6 73°; C4-P5-C6-C7 97°    2.94
3          C3-C4-P5-C6 -169°; C4-P5-C6-C7 98°  4.26

CC#C[P@@H]CC(C)=O:

conformer  shape                               energy above the lowest (kJ/mol)
1          C3-P4-C5-C6 52°; P4-C5-C6-C7 -102°  0.00
2          C3-P4-C5-C6 173°; P4-C5-C6-C7 86°   6.60
3          C3-P4-C5-C6 168°; P4-C5-C6-C7 168°  6.83
4          C3-P4-C5-C6 -65°; P4-C5-C6-C7 -57°  7.20
5          C3-P4-C5-C6 -75°; P4-C5-C6-C7 100°  7.38

CC#C[P@@H]CC(F)(F)F:

conformer  shape                               energy above the lowest (kJ/mol)
1          C3-P4-C5-C6 61°; P4-C5-C6-F7 176°   0.00
2          C3-P4-C5-C6 178°; P4-C5-C6-F7 62°   0.55
3          C3-P4-C5-C6 -89°; P4-C5-C6-F7 -62°  1.83

CC#C[P@@H]CC(F)F:

conformer  shape                                energy above the lowest (kJ/mol)
1          C3-P4-C5-C6 54°; P4-C5-C6-F7 -176°   0.00
2          C3-P4-C5-C6 -179°; P4-C5-C6-F7 -63°  6.10
3          C3-P4-C5-C6 -71°; P4-C5-C6-F7 -63°   6.67
4          C3-P4-C5-C6 52°; P4-C5-C6-F7 -78°    7.88
5          C3-P4-C5-C6 -89°; P4-C5-C6-F7 -177°  8.26

CC#C[P@@H]CCC(=O)O:

conformer  shape                                                                    energy above the lowest (kJ/mol)
1          C3-P4-C5-C6 52°; P4-C5-C6-C7 73°; C5-C6-C7-O8 13°; C6-C7-O9-H18 -178°    0.00
2          C3-P4-C5-C6 51°; P4-C5-C6-C7 -177°; C5-C6-C7-O8 3°; C6-C7-O9-H18 -180°   0.75
3          C3-P4-C5-C6 49°; P4-C5-C6-C7 -179°; C5-C6-C7-O8 1°; C6-C7-O9-H18 180°    0.75
4          C3-P4-C5-C6 -71°; P4-C5-C6-C7 -176°; C5-C6-C7-O8 4°; C6-C7-O9-H18 -179°  3.28
5          C3-P4-C5-C6 -71°; P4-C5-C6-C7 -179°; C5-C6-C7-O8 -2°; C6-C7-O9-H18 180°  3.33

CC#C[P@@H]Cc1ccc(C#N)cc1:

conformer  shape                              energy above the lowest (kJ/mol)
1          C3-P4-C5-C6 50°; P4-C5-C6-C7 86°   0.00
2          C3-P4-C5-C6 -71°; P4-C5-C6-C7 98°  2.69
3          C3-P4-C5-C6 167°; P4-C5-C6-C7 81°  4.10